Calculated reaction energies (isolated molecules, 298.15 K, machine-learned potential, ±0.6 kcal/mol):

| reaction | reaction enthalpy (kcal/mol) |
| --- | --- |
| COC(=O)CC=NCO + C ⇌ CCC=NCO + COC=O | 8.4 |
| COC(=O)CC=NCO + O ⇌ CO + O=C(O)CC=NCO | 4.3 |
| COC(=O)CC=NCS + ClCl ⇌ COC(=O)C(Cl)C=NCS + Cl | -24.3 |
| COC(=O)CC=NCS + [H][H] ⇌ COC(=O)CCNCS | -23.4 |
| COC(=O)CN=CCO + [H][H] ⇌ COC(=O)CNCCO | -23.3 |
| COC(=O)CN=CCO ⇌ COC(=O)CN=CC=O + [H][H] | 20.7 |
| COCC=NCC1CC1 + ClCl ⇌ COCC=NC(Cl)C1CC1 + Cl | -30.7 |
| COCC=NCC1CC1 + [H][H] ⇌ COCC=NCC(C)C | -37.8 |
| COCC=NCC=O + ClCl ⇌ COC(Cl)C=NCC=O + Cl | -33.3 |
| COCC=NCC=O + NO ⇌ COCC=NCC=NO + O | -13.4 |
| COCC=NCCN + ClCl ⇌ COCC=NCC(N)Cl + Cl | -36.4 |
| COCC=NCCN + ClCl ⇌ COC(Cl)C=NCCN + Cl | -33.5 |
| COCC=NCF + [H][H] ⇌ COCCNCF | -24.8 |
| COCC=NCF + C ⇌ CC=NCF + COC | 2.7 |
| COCC=NCN + ClCl ⇌ NCN=CCOCCl + Cl | -32.0 |
| COCC=NCN + [H][H] ⇌ COCCNCN | -21.3 |